Reaction energies, computed (gas phase, 298.15 K, from a machine-learned potential, ±0.7 kcal/mol)

reaction: reaction enthalpy (kcal/mol); ΔG (kcal/mol); log10 K
- COC(=O)c1cc(Cc2ccccc2)n[nH]1 + C = COC(=O)c1cc(C)n[nH]1 + Cc1ccccc1: 2.6; -1.3; 1.0
- COC(=O)c1cc(Cc2ccccc2)n[nH]1 + C = COC=O + Cc1cc(Cc2ccccc2)n[nH]1: 9.4; 6.1; -4.5
- COC(=O)c1cc(Cc2ccccc2)n[nH]1 + ClCl = COC(=O)c1cc(C(Cl)c2ccccc2)n[nH]1 + Cl: -27.3; -26.7; 19.5
- COC(=O)c1cc(Cc2ccccc2)n[nH]1 + ClCl = COC(=O)c1cc(Cc2ccccc2Cl)n[nH]1 + Cl: -29.9; -29.0; 21.2
- C#CCC=NCC(N)=O + ClCl = C#CCC=NC(Cl)C(N)=O + Cl: -26.4; -25.9; 19.0
- C#CCC=NCC(N)=O + [H][H] = C=CCC=NCC(N)=O: -41.1; -32.5; 23.8
- C#CCC=NCC(N)=O + C = C#CCC=NC + CC(N)=O: 5.0; 1.4; -1.0
- C#CCC=NCC(N)=O + ClCl = C#CC(Cl)C=NCC(N)=O + Cl: -24.9; -24.4; 17.9
- CC(C)c1cc(N(C)C)n[nH]1 + ClCl = CN(C)c1cc(C(C)(C)Cl)[nH]n1 + Cl: -32.2; -31.0; 22.7
- CC(C)c1cc(N(C)C)n[nH]1 + ClCl = CC(CCl)c1cc(N(C)C)n[nH]1 + Cl: -28.9; -27.8; 20.4
- CC(C)c1cc(N(C)C)n[nH]1 + C = CC + CCc1cc(N(C)C)n[nH]1: 4.1; 2.9; -2.1
- CC(C)c1cc(N(C)C)n[nH]1 + O[N+](=O)[O-] = CC(C)c1[nH]nc(N(C)C)c1[N+](=O)[O-] + O: -28.6; -25.9; 19.0
- ONc1ccccc1 + ClCl = ONc1cccc(Cl)c1 + Cl: -29.6; -29.1; 21.4
- ONc1ccccc1 + O[N+](=O)[O-] = O=[N+]([O-])c1ccc(NO)cc1 + O: -31.7; -30.4; 22.3
- ONc1ccccc1 + O[N+](=O)[O-] = O=[N+]([O-])c1ccccc1NO + O: -30.6; -28.7; 21.1
- ONc1ccccc1 + ClCl = ONc1ccc(Cl)cc1 + Cl: -29.2; -28.7; 21.1
- C#CCOC(=O)C(N)C(N)=O + O = C#CCOC(=O)C(N)C(=O)O + N: 3.5; 3.8; -2.8
- C#CCOC(=O)C(N)C(N)=O + O = C#CCO + NC(=O)C(N)C(=O)O: -1.0; -1.8; 1.3
- C#CCOC(=O)C(N)C(N)=O + [H][H] = C=CCOC(=O)C(N)C(N)=O: -43.4; -34.6; 25.4
- C#CCOC(=O)C(N)C(N)=O + C = C#C + CCOC(=O)C(N)C(N)=O: 1.8; 1.8; -1.3
- N#CCCC(N)(O)F + C = CC#N + CCC(N)(O)F: 2.0; 0.5; -0.3
- N#CCCC(N)(O)F = N#CCC=C(N)F + O: 22.5; 10.4; -7.6
- N#CCCC(N)(O)F + ClCl = N#CC(Cl)CC(N)(O)F + Cl: -22.9; -22.4; 16.4
- N#CCCC(N)(O)F + ClCl = N#CCC(Cl)C(N)(O)F + Cl: -26.8; -26.1; 19.1
- C=CCC(=NO)[N+](=O)[O-] + Cl = CC(Cl)CC(=NO)[N+](=O)[O-]: -17.7; -6.5; 4.8
- C=CCC(=NO)[N+](=O)[O-] + Br = O=[N+]([O-])C(CCCBr)=NO: -17.8; -6.8; 5.0
- C=CCC(=NO)[N+](=O)[O-] + C=CC=C = O=[N+]([O-])C(CC1CC=CCC1)=NO: -41.2; -26.1; 19.1
- C=CCC(=NO)[N+](=O)[O-] + [H][H] = CCCC(=NO)[N+](=O)[O-]: -31.5; -22.9; 16.8
- CC(=O)Nc1cc(N(C)C)[nH]n1 + C = CC + CN(C)c1cc(NC=O)n[nH]1: 8.7; 8.5; -6.3
- CC(=O)Nc1cc(N(C)C)[nH]n1 + O = CC(=O)O + CN(C)c1cc(N)n[nH]1: 3.6; 2.2; -1.6
- CC(=O)Nc1cc(N(C)C)[nH]n1 + ClCl = CN(C)c1cc(NC(=O)CCl)n[nH]1 + Cl: -26.8; -25.4; 18.7
- CC(=O)Nc1cc(N(C)C)[nH]n1 + ClCl = CC(=O)Nc1cc(N(C)CCl)[nH]n1 + Cl: -32.9; -32.0; 23.5